Acidities (calculated, gas phase, 298.15 K, from a machine-learned potential, ±0.4 kcal/mol):

NCCCc1cccs1:

ion formed       atom  deprotonation enthalpy (kcal/mol)
[NH-]CCCc1cccs1  N     390.5

NCCCl:

ion formed  atom  deprotonation enthalpy (kcal/mol)
[NH-]CCCl   N     385.2

NCCO (ethanolamine):

ion formed  atom  deprotonation enthalpy (kcal/mol)
NCC[O-]     O     374.0
[NH-]CCO    N     385.1

NCCS:

ion formed  atom  deprotonation enthalpy (kcal/mol)
NCC[S-]     S     350.3